Calculated conformers of O=Cc1cccc(CS)c1 (gas phase, atoms numbered as in the SMILES, hydrogens last, machine-learned potential, ±0.1 kcal/mol):

conformer  shape                                                 energy above the lowest (kcal/mol)
1          O1-C2-C3-C4 -180°; C6-C7-C8-S9 69°; C7-C8-S9-H17 55°  0.00
2          O1-C2-C3-C4 0°; C6-C7-C8-S9 112°; C7-C8-S9-H17 -55°   0.23
3          O1-C2-C3-C4 1°; C6-C7-C8-S9 95°; C7-C8-S9-H17 179°    0.84